Reaction energies (computed, gas phase, 298.15 K, from a machine-learned potential, ±0.6 kcal/mol):

reaction: heat of reaction (kcal/mol)
- Oc1c[nH]c(Cl)n1 + ClCl ⇌ Oc1nc(Cl)[nH]c1Cl + Cl: -24.4
- Oc1c[nH]c(Cl)n1 + O[N+](=O)[O-] ⇌ O=[N+]([O-])c1[nH]c(Cl)nc1O + O: -30.3
- Oc1c[nH]c(F)n1 + O[N+](=O)[O-] ⇌ O=[N+]([O-])c1[nH]c(F)nc1O + O: -31.0
- Oc1c[nH]c(F)n1 + ClCl ⇌ Oc1nc(F)[nH]c1Cl + Cl: -24.2
- Oc1c[nH]c(O)n1 + O[N+](=O)[O-] ⇌ O=[N+]([O-])c1[nH]c(O)nc1O + O: -33.8
- Oc1c[nH]c(O)n1 + ClCl ⇌ Oc1nc(O)c(Cl)[nH]1 + Cl: -24.7
- Oc1c[nH]c(S)n1 + O[N+](=O)[O-] ⇌ O=[N+]([O-])c1[nH]c(S)nc1O + O: -31.8
- Oc1c[nH]c(S)n1 + ClCl ⇌ Oc1nc(S)[nH]c1Cl + Cl: -24.3
- Oc1c[nH]cn1 + O[N+](=O)[O-] ⇌ O=[N+]([O-])c1[nH]cnc1O + O: -31.1
- Oc1c[nH]cn1 + ClCl ⇌ Oc1c[nH]c(Cl)n1 + Cl: -27.0
- Oc1c[nH]cn1 + ClCl ⇌ Oc1nc[nH]c1Cl + Cl: -24.8
- Oc1c[nH]cn1 + O[N+](=O)[O-] ⇌ O=[N+]([O-])c1nc(O)c[nH]1 + O: -26.7
- Oc1nc(Cl)c[nH]1 + O[N+](=O)[O-] ⇌ O=[N+]([O-])c1[nH]c(O)nc1Cl + O: -26.4
- Oc1nc(Cl)c[nH]1 + ClCl ⇌ Oc1nc(Cl)c(Cl)[nH]1 + Cl: -24.9